Ladder of single atoms of B and N, B8N8, computed

Start (Å):
B (0.03, 1.51, 0.09); B (0.03, 2.90, 0.00); B (-0.03, 4.37, -0.00); B (0.01, 5.93, -0.05); B (0.03, 7.42, 0.01); B (-0.08, 8.79, 0.05); N (2.98, 0.00, 0.04); N (3.09, 1.54, -0.02); N (3.11, 2.92, 0.01); N (3.07, 4.43, -0.10); N (3.13, 5.86, -0.00); N (3.06, 7.36, 0.02); N (3.12, 8.73, -0.00); B (1.55, 1.64, -0.10); N (1.52, 4.56, 0.03); B (1.68, 7.49, -0.05)

Relaxed: B8N8
Energy released: 519 kcal/mol, ±2%

Relaxed positions (Å):
B (-0.34, 1.86, 0.29); B (0.41, 3.19, 0.11); B (1.14, 4.59, -0.06); B (0.39, 6.03, -0.11); B (-0.35, 7.38, -0.14); B (-0.73, 8.85, -0.12); N (3.23, -1.19, 0.06); N (2.81, -0.14, 0.04); N (2.49, 1.06, 0.00); N (3.71, 4.35, -0.34); N (3.81, 7.38, 0.12); N (2.99, 8.17, 0.10); N (2.19, 9.09, 0.08); B (1.16, 1.47, 0.14); N (2.61, 4.49, -0.23); B (0.79, 8.86, -0.02)

Heated to 2200 K, 1.5 ps at each temperature: B8N4 and 2 N2


Table of single atoms of B and N, B18N4

Start (Å):
B -3.55 -2.41 -0.10
B -1.79 -2.38 -0.06
B -0.16 -2.36 0.00
B 1.52 -2.33 0.06
B 3.26 -2.26 0.05
B 3.51 -1.04 -0.03
B 3.37 0.63 0.07
B 3.54 2.25 0.05
B 1.85 2.40 -0.02
B 0.21 2.28 -0.03
B -1.45 2.42 -0.03
B -3.15 2.29 -0.03
B -3.49 0.92 -0.11
B -3.58 -0.62 -0.06
N -3.47 -2.24 -1.69
N -3.39 -2.43 -3.58
B -3.46 2.33 -1.70
B -3.50 2.34 -3.44
N 3.40 -2.36 -1.69
N 3.54 -2.25 -3.48
B 3.41 2.22 -1.65
B 3.44 2.32 -3.45

Relaxed: B18N4
Energy released: 38.1 eV, ±2%

Heated to 2200 K, 1.5 ps at each temperature: B18 and 2 N2 (nitrogen)